A relaxed molecule, computed positions (Å). Atoms in the order of the SMILES, hydrogens last

CCOC(=O)CP(C)C

| atom | x (Å) | y (Å) | z (Å) |
| --- | --- | --- | --- |
| C1 | -0.034 | 3.240 | -0.771 |
| C2 | -0.871 | 2.081 | -0.295 |
| O3 | -0.349 | 0.894 | -0.915 |
| C4 | -0.965 | -0.249 | -0.558 |
| O5 | -1.901 | -0.282 | 0.204 |
| C6 | -0.306 | -1.442 | -1.168 |
| P7 | 0.921 | -2.273 | -0.038 |
| C8 | -0.151 | -2.671 | 1.395 |
| C9 | 1.802 | -0.813 | 0.646 |
| H10 | 1.010 | 3.098 | -0.499 |
| H11 | -0.101 | 3.347 | -1.852 |
| H12 | -0.388 | 4.161 | -0.310 |
| H13 | -1.918 | 2.188 | -0.572 |
| H14 | -0.824 | 1.959 | 0.786 |
| H15 | -1.065 | -2.186 | -1.404 |
| H16 | 0.222 | -1.164 | -2.077 |
| H17 | -0.833 | -3.478 | 1.129 |
| H18 | 0.487 | -3.022 | 2.206 |
| H19 | -0.734 | -1.815 | 1.733 |
| H20 | 1.131 | -0.108 | 1.140 |
| H21 | 2.533 | -1.167 | 1.372 |
| H22 | 2.335 | -0.295 | -0.151 |

Angles: C1–C2–O3 107°, C2–O3–C4 115°, O3–C4–O5 123°, O3–C4–C6 112°, O5–C4–C6 125°, C4–C6–P7 114°, C6–P7–C8 101°, C6–P7–C9 101°, C8–P7–C9 99°